## Conformers of CO[C@@H]1CC[C@H](P(C)C)C1 (calculated, isolated molecules, atoms numbered as in the SMILES, hydrogens last, from a machine-learned potential, ±0.004 eV)

conformer: shape, energy above the lowest (eV)
- 1: C1-O2-C3-C4 -169°; C5-C6-P7-C8 -76°, 0.000
- 2: C1-O2-C3-C4 -174°; C5-C6-P7-C8 71°, 0.004
- 3: C1-O2-C3-C4 -169°; C5-C6-P7-C8 47°, 0.005
- 4: C1-O2-C3-C4 -70°; C5-C6-P7-C8 71°, 0.007
- 5: C1-O2-C3-C4 -78°; C5-C6-P7-C8 -176°, 0.008